# Bonds broken and formed (calculated, isolated molecules, 298.15 K, bond dissociation enthalpies in kcal/mol, ±0.5 kcal/mol)

O=C(O)C1COC(CO)C1 + Cl → OCC1CC(Cl)CO1 + O=CO: ΔH 11.4 kcal/mol
  broken: C-C in O=C(O)C1COC(CO)C1 90.1, Cl-H in Cl 103.0
  formed: C-Cl in OCC1CC(Cl)CO1 83.3, C-H in O=CO 98.4

CCCC(O)CN + [H][H] → CCCCO + CN: ΔH -1.2 kcal/mol
  broken: C-C in CCCC(O)CN 82.3, H-H in [H][H] 104.1
  formed: C-H in CCCCO 94.9, C-H in CN 92.7